Reaction energies (computed, gas phase, 298.15 K, from a machine-learned potential, ±0.6 kcal/mol)

reaction: type; reaction enthalpy (kcal/mol); ΔG (kcal/mol); log10 K
C#CC(=O)C(O)(O)CN -> C#CC(=O)C(=O)CN + water (O): reverse of the hydration of the carbonyl group; 10.9; -1.8; 1.3
C#CC(=O)C(O)(C#N)CN -> C#CC(=O)C(=O)CN + hydrogen cyanide (C#N): reverse of the addition of hydrogen cyanide to the carbonyl group; 15.8; 3.7; -2.7
1-butanol (CCCCO) + CS(=O)(=O)CC#N -> CS(=O)(=O)C(C#N)CCCO + methane (C): reverse of the exchange of groups with methane; -8.1; -4.1; 3.0
C=CCC(C#N)S(C)(=O)=O + water (O) -> CS(=O)(=O)C(C#N)CCCO: reverse of the loss of water; -11.0; 1.6; -1.2
C=CCC(=O)N(C)CCO -> C#CCC(=O)N(C)CCO + hydrogen ([H][H]): reverse of the hydrogenation of the C#C bond to C=C; 40.8; 32.0; -23.4
C#CC(Cl)C(=O)N(C)CCO + hydrogen chloride (Cl) -> C#CCC(=O)N(C)CCO + chlorine (ClCl): reverse of the chlorination of a saturated carbon; 23.2; 22.7; -16.6
COC=NCCl + hydrogen chloride (Cl) -> CN=COC + chlorine (ClCl): reverse of the chlorination of a saturated carbon; 28.7; 28.5; -20.9
CN=COCCl + hydrogen chloride (Cl) -> CN=COC + chlorine (ClCl): reverse of the chlorination of a saturated carbon; 27.5; 27.3; -20.0